Tautomers (computed, isolated molecules, 298.15 K, ±0.016 to 0.04 eV)

| tautomer A | tautomer B | ΔH (A to B) (eV) | ΔG (A to B) (eV) | B at equilibrium (%) |
| --- | --- | --- | --- | --- |
| Fc1n[nH]c(OCn2ncc3c2CCC3)n1 | Fc1nnc(OCn2ncc3c2CCC3)[nH]1 | 0.392 | 0.376 | <1 |
| Fc1n[nH]c(OCn2ncc3c2CCC3)n1 | Fc1nc(OCn2ncc3c2CCC3)n[nH]1 | 0.199 | 0.186 | <1 |
| C=CCCNC(=O)C(C)N | C=CCCNC(O)=C(C)N | 1.128 | 1.105 | <1 |
| C=CCCNC(=O)C(C)N | C=CCCNC(O)C(=C)N | 1.187 | 1.171 | <1 |
| C=CCCNC(=O)C(C)N | C=CCCN=C(O)C(C)N | 0.616 | 0.615 | <1 |
| C=CCCNC(=O)C(C)N | C=CCCNC(O)C(C)=N | 0.902 | 0.907 | <1 |
| CC(C)(C)CC(=O)c1ccccc1 | CC(C)(C)C=C(O)c1ccccc1 | 0.547 | 0.533 | <1 |
| NNc1nnc2ccccc2c1Cl | NN=c1[nH]nc2ccccc2c1Cl | 0.465 | 0.446 | <1 |
| NNc1nnc2ccccc2c1Cl | N=NC1=C(Cl)c2ccccc2NN1 | 1.024 | 1.043 | <1 |
| CC(=O)C1CCC([N+](=O)[O-])CC1 | CC(=O)C1CCC(=[N+]([O-])O)CC1 | 0.535 | 0.556 | <1 |
| CC(=O)C1CCC([N+](=O)[O-])CC1 | CC(O)=C1CCC(=[N+]([O-])O)CC1 | 1.008 | 1.012 | <1 |
| CC(=O)C1CCC([N+](=O)[O-])CC1 | CC(O)=C1CCC([N+](=O)[O-])CC1 | 0.485 | 0.493 | <1 |
| CC(=O)C1CCC([N+](=O)[O-])CC1 | C=C(O)C1CCC(=[N+]([O-])O)CC1 | 1.006 | 1.034 | <1 |
| CN(C)C1CC(CN)C(C(=O)c2scnc2Oc2cnn[nH]2)C1 | CN(C)C1CC(CN)C(C(=O)c2scnc2Oc2c[nH]nn2)C1 | 0.061 | 0.015 | 36 |
| CN(C)C1CC(CN)C(C(=O)c2scnc2Oc2cnn[nH]2)C1 | CN(C)C1CC(CN)C(C(=O)c2scnc2Oc2cn[nH]n2)C1 | -0.011 | -0.051 | 88 |
| CN(C)C1CC(CN)C(C(=O)c2scnc2Oc2cnn[nH]2)C1 | CN(C)C1CC(=C(O)c2scnc2Oc2cn[nH]n2)C(CN)C1 | 0.146 | 0.131 | <1 |
| CN(C)C1CC(CN)C(C(=O)c2scnc2Oc2cnn[nH]2)C1 | CN(C)C1CC(=C(O)c2scnc2Oc2c[nH]nn2)C(CN)C1 | 0.337 | 0.320 | <1 |
| CN(C=O)CC(N)=O | CN(C=O)C=C(N)O | 0.864 | 0.893 | <1 |
| CN(C=O)CC(N)=O | CN(C=O)CC(=N)O | 0.587 | 0.570 | <1 |